Dissociation curves, calculated (isolated molecules, molecules kept rigid in the shapes that they have in contact, zero with the same shapes far apart, machine-learned potential, ±0.1 kcal/mol)

OCCCS and trimethylamine, CN(C)C, H···N

| distance (Å) | energy (kcal/mol) |
| --- | --- |
| 1.46 | -2.9 |
| 1.66 | -8.2 |
| 1.86 | -9.4 |
| 2.06 | -8.8 |
| 2.26 | -7.6 |
| 2.56 | -5.7 |
| 2.86 | -4.2 |
| 3.36 | -2.5 |
| 3.86 | -1.5 |
| 4.86 | -0.6 |
| 5.86 | -0.3 |
| 7.86 | -0.1 |

cyanide, [C-]#N and water, O, N···H

| distance (Å) | energy (kcal/mol) |
| --- | --- |
| 1.40 | -8.6 |
| 1.60 | -14.9 |
| 1.80 | -16.2 |
| 2.00 | -15.5 |
| 2.20 | -14.0 |
| 2.50 | -11.5 |
| 2.80 | -9.3 |
| 3.30 | -6.7 |
| 3.80 | -5.0 |
| 4.80 | -3.1 |
| 5.80 | -2.1 |
| 7.80 | -1.2 |

C/C=C/CN and dimethyl sulfide, CSC, H···S

| distance (Å) | energy (kcal/mol) |
| --- | --- |
| 2.27 | -2.2 |
| 2.47 | -4.3 |
| 2.67 | -4.8 |
| 2.87 | -4.5 |
| 3.07 | -3.9 |
| 3.37 | -3.0 |
| 3.67 | -2.2 |
| 4.17 | -1.3 |
| 4.67 | -0.8 |
| 5.67 | -0.3 |
| 6.67 | -0.2 |
| 8.67 | -0.1 |

NC[C@@H](Br)CF and 2-pyridone, O=c1cccc[nH]1, C···O

| distance (Å) | energy (kcal/mol) |
| --- | --- |
| 2.70 | -4.5 |
| 2.90 | -8.7 |
| 3.10 | -9.7 |
| 3.30 | -9.1 |
| 3.50 | -8.1 |
| 3.80 | -6.3 |
| 4.10 | -4.8 |
| 4.60 | -3.1 |
| 5.10 | -2.0 |
| 6.10 | -1.0 |
| 7.10 | -0.6 |
| 9.10 | -0.3 |

S/C=C/C1CC1 and hydrogen bromide, Br, S···Br

| distance (Å) | energy (kcal/mol) |
| --- | --- |
| 3.45 | -2.5 |
| 3.65 | -4.2 |
| 3.85 | -4.6 |
| 4.05 | -4.4 |
| 4.25 | -3.9 |
| 4.55 | -3.1 |
| 4.85 | -2.3 |
| 5.35 | -1.5 |
| 5.85 | -0.9 |
| 6.85 | -0.4 |
| 7.85 | -0.2 |
| 9.85 | 0.0 |

C/C(O)=C/CN and ethanol, CCO, N···H

| distance (Å) | energy (kcal/mol) |
| --- | --- |
| 1.52 | -3.7 |
| 1.72 | -8.1 |
| 1.92 | -9.1 |
| 2.12 | -8.6 |
| 2.32 | -7.5 |
| 2.62 | -5.8 |
| 2.92 | -4.3 |
| 3.42 | -2.6 |
| 3.92 | -1.6 |
| 4.92 | -0.7 |
| 5.92 | -0.3 |
| 7.92 | -0.1 |